# Calculated effects of one substituent (gas phase, 298.15 K, machine-learned potential, ±0.02 eV)

## Bond dissociation enthalpy

substituent: molecule | product | bond dissociation enthalpy (eV)
- hydroxy: CC(CCO)OP(=O)(O)O | [CH3] + O=P(O)(O)O[CH]CCO | 3.967
- cyano: CC(CCC#N)OP(=O)(O)O | [CH3] + N#CCC[CH]OP(=O)(O)O | 3.955
- cyclopropyl: CC(CCC1CC1)OP(=O)(O)O | [CH3] + O=P(O)(O)O[CH]CCC1CC1 | 3.947
- benzyl: CC(CCCc1ccccc1)OP(=O)(O)O | [CH3] + O=P(O)(O)O[CH]CCCc1ccccc1 | 3.928
- H: CCC(C)OP(=O)(O)O | CC[CH]OP(=O)(O)O + [CH3] | 3.961
- methylsulfonyl: CC(CCS(C)(=O)=O)OP(=O)(O)O | [CH3] + CS(=O)(=O)CC[CH]OP(=O)(O)O | 3.924
- hydroxymethyl: CC(CCCO)OP(=O)(O)O | [CH3] + O=P(O)(O)O[CH]CCCO | 3.928
- fluoro: CC(CCF)OP(=O)(O)O | [CH3] + O=P(O)(O)O[CH]CCF | 3.981

- tert-butyl: CC(C)(C)c1cccc(S(=O)(=O)NCF)c1 | CC(C)(C)c1cccc(S(=O)(=O)[N]CF)c1 + [H] | 4.559
- amino: Nc1cccc(S(=O)(=O)NCF)c1 | Nc1cccc(S(=O)(=O)[N]CF)c1 + [H] | 4.553
- methoxy: COc1cccc(S(=O)(=O)NCF)c1 | COc1cccc(S(=O)(=O)[N]CF)c1 + [H] | 4.561
- fluoro: O=S(=O)(NCF)c1cccc(F)c1 | O=S(=O)([N]CF)c1cccc(F)c1 + [H] | 4.570
- acetamido: CC(=O)Nc1cccc(S(=O)(=O)NCF)c1 | CC(=O)Nc1cccc(S(=O)(=O)[N]CF)c1 + [H] | 4.564
- acetyl: CC(=O)c1cccc(S(=O)(=O)NCF)c1 | CC(=O)c1cccc(S(=O)(=O)[N]CF)c1 + [H] | 4.577
- cyano: N#Cc1cccc(S(=O)(=O)NCF)c1 | N#Cc1cccc(S(=O)(=O)[N]CF)c1 + [H] | 4.589
- ethyl: CCc1cccc(S(=O)(=O)NCF)c1 | CCc1cccc(S(=O)(=O)[N]CF)c1 + [H] | 4.562
- cyclopropyl: O=S(=O)(NCF)c1cccc(C2CC2)c1 | O=S(=O)([N]CF)c1cccc(C2CC2)c1 + [H] | 4.566
- methylthio: CSc1cccc(S(=O)(=O)NCF)c1 | CSc1cccc(S(=O)(=O)[N]CF)c1 + [H] | 4.566
- vinyl: C=Cc1cccc(S(=O)(=O)NCF)c1 | C=Cc1cccc(S(=O)(=O)[N]CF)c1 + [H] | 4.557
- aminomethyl: NCc1cccc(S(=O)(=O)NCF)c1 | NCc1cccc(S(=O)(=O)[N]CF)c1 + [H] | 4.553

## Deprotonation enthalpy

substituent: molecule | product | deprotonation enthalpy (eV)
- acetamido: CC(=O)NCOC(=O)NCC(=O)O | CC(=O)NCOC(=O)N[CH-]C(=O)O | 15.328
- cyano: N#CCOC(=O)NCC(=O)O | N#CCOC(=O)N[CH-]C(=O)O | 15.249
- methylsulfonyl: CS(=O)(=O)COC(=O)NCC(=O)O | CS(=O)(=O)COC(=O)N[CH-]C(=O)O | 15.111
- hydroxymethyl: O=C(O)CNC(=O)OCCO | O=C(O)[CH-]NC(=O)OCCO | 15.311
- isopropyl: CC(C)COC(=O)NCC(=O)O | CC(C)COC(=O)N[CH-]C(=O)O | 15.554
- H: COC(=O)NCC(=O)O | COC(=O)N[CH-]C(=O)O | 15.561
- nitro: O=C(O)CNC(=O)OC[N+](=O)[O-] | O=C(O)[CH-]NC(=O)OC[N+](=O)[O-] | 15.200
- methoxycarbonyl: COC(=O)COC(=O)NCC(=O)O | COC(=O)COC(=O)N[CH-]C(=O)O | 15.444
- bromo: O=C(O)CNC(=O)OCBr | O=C(O)[CH-]NC(=O)OCBr | 15.246
- methoxy: COCOC(=O)NCC(=O)O | COCOC(=O)N[CH-]C(=O)O | 15.471
- carboxy: O=C(O)CNC(=O)OCC(=O)O | O=C(O)[CH-]NC(=O)OCC(=O)O | 15.035
- methyl: CCOC(=O)NCC(=O)O | CCOC(=O)N[CH-]C(=O)O | 15.559